Acidities (computed, gas phase, 298.15 K, ±2 kJ/mol)

CS(=O)(=O)c1cc(F)ccc1C#N:

| ion formed | atom | deprotonation enthalpy (kJ/mol) |
| --- | --- | --- |
| [CH2-]S(=O)(=O)c1cc(F)ccc1C#N | C | 1471 |

CSc1cc(S(C)(=O)=O)cc(C#N)n1:

| ion formed | atom | deprotonation enthalpy (kJ/mol) |
| --- | --- | --- |
| [CH2-]S(=O)(=O)c1cc(C#N)nc(SC)c1 | C | 1452 |